Computed positions (Å) and forces (eV/Å, ±0.009), distorted molecules. Atoms in the order of the SMILES, hydrogens last

NCCOC(=O)/C=C\C1CC1

Energy above the relaxed shape: 0.300 eV

atom	x (Å)	y (Å)	z (Å)	Fx (eV/Å)	Fy (eV/Å)	Fz (eV/Å)
N1	3.601	0.950	-2.207	-0.245	0.277	-0.617
C2	3.127	2.026	-1.368	0.493	1.030	0.002
C3	1.648	1.937	-1.090	0.750	-0.837	0.576
O4	1.492	0.672	-0.351	-0.427	1.348	-0.443
C5	0.210	0.403	-0.060	-1.356	0.547	0.178
O6	-0.761	1.095	-0.351	1.354	-0.210	-0.133
C7	0.133	-0.817	0.708	0.134	-2.322	0.939
C8	-1.012	-1.461	1.112	1.682	1.971	-0.985
C9	-2.381	-1.040	0.918	-0.312	1.209	-0.330
C10	-3.359	-1.309	2.048	-0.136	-0.441	-1.429
C11	-3.407	-2.109	0.771	-0.777	-0.817	-0.679
H12	3.456	0.071	-1.756	0.146	-0.447	0.187
H13	4.574	1.069	-2.455	-0.150	-0.142	0.169
H14	3.685	2.092	-0.424	-0.288	-0.007	0.106
H15	3.319	2.986	-1.881	-0.170	-0.393	0.104
H16	1.293	2.789	-0.503	0.003	-0.319	0.059
H17	1.066	1.836	-1.982	-0.255	0.125	-0.584
H18	1.128	-1.299	0.918	-1.256	0.519	-0.141
H19	-0.872	-2.354	1.647	0.144	-1.175	0.668
H20	-2.545	-0.109	0.363	0.209	-0.567	0.303
H21	-2.996	-1.824	2.891	0.299	-0.273	0.923
H22	-4.141	-0.595	2.177	-0.208	0.315	0.259
H23	-3.038	-3.149	0.761	-0.301	0.688	0.192
H24	-4.228	-1.931	0.048	0.665	-0.080	0.676

C/N=C(\C=O)Cc1ccccc1

Energy above the relaxed shape: 1.591 eV

atom	x (Å)	y (Å)	z (Å)	Fx (eV/Å)	Fy (eV/Å)	Fz (eV/Å)
C1	3.225	0.169	1.484	-1.684	-1.768	4.764
N2	2.229	0.770	0.742	-4.172	1.318	-0.362
C3	0.953	0.816	1.126	2.319	-0.941	-2.324
C4	0.355	0.050	2.252	0.355	0.064	1.908
O5	-0.757	0.288	2.685	0.107	-0.086	-0.565
C6	-0.074	1.442	0.168	0.857	2.025	3.600
C7	-0.811	0.460	-0.610	3.224	0.058	-1.737
C8	-0.168	-0.180	-1.694	1.569	1.541	-0.754
C9	-0.813	-1.046	-2.518	-0.953	-2.069	-1.205
C10	-2.130	-1.504	-2.246	0.687	4.456	4.208
C11	-2.795	-0.842	-1.129	3.208	-0.344	-1.503
C12	-2.048	0.143	-0.363	-6.404	-2.339	1.398
H13	3.589	-0.697	1.017	0.140	-1.487	-0.654
H14	2.933	-0.066	2.653	0.675	0.185	-2.713
H15	4.057	0.750	1.583	2.114	2.076	0.033
H16	0.975	-0.685	2.832	-0.217	0.294	-0.829
H17	0.473	2.161	-0.402	0.349	0.212	-0.744
H18	-0.678	2.084	0.910	0.100	-1.100	-1.412
H19	0.836	0.176	-2.051	-0.943	-0.429	0.812
H20	-0.306	-1.475	-3.405	-0.186	0.438	0.693
H21	-2.680	-2.145	-2.795	-1.271	-2.141	-1.912
H22	-3.770	-1.158	-0.847	-0.622	0.079	0.230
H23	-2.602	0.530	0.530	0.748	-0.044	-0.931